# Reaction enthalpies from bond strengths (computed, isolated molecules, 298.15 K, bond dissociation enthalpies in kcal/mol, ±0.5 kcal/mol)

O=C1C=C(C(F)(F)F)C(=O)O1 + ammonia, N -> NF + O=C1C=C(C(F)F)C(=O)O1: ΔH 60.1 kcal/mol
  broken: F-C in O=C1C=C(C(F)(F)F)C(=O)O1 109.9, N-H in ammonia, N 107.2
  formed: F-N in NF 69.7, C-H in O=C1C=C(C(F)F)C(=O)O1 87.3